# Enthalpies of isomers, computed (isolated molecules, 298.15 K)

## C12H15ClO (±0.01 eV)

| isomer | enthalpy above the lowest of these (eV) |
| --- | --- |
| OC[C@@H]1CC[C@H](c2ccc(Cl)cc2)C1 | 0.000 |
| OC[C@@H]1CC[C@@H](c2ccc(Cl)cc2)C1 | 0.009 |

## C17H27N3O (±0.013 eV)

| isomer | enthalpy above the lowest of these (eV) |
| --- | --- |
| CC(C)(C)[C@@]1(C)CC[C@@H](O[C@@H]2Cc3ncccc3CN2)N1 | 0.000 |
| CC(C)(C)[C@@]1(C)CC[C@H](O[C@H]2Cc3ncccc3CN2)N1 | 0.046 |
| CC(C)(C)[C@@]1(C)CC[C@H](O[C@@H]2Cc3ncccc3CN2)N1 | 0.070 |
| CC(C)(C)[C@@]1(C)CC[C@@H](O[C@H]2Cc3ncccc3CN2)N1 | 0.086 |

## C11H19N5O2 (±0.03 eV)

| isomer | enthalpy above the lowest of these (eV) |
| --- | --- |
| CN[C@@H](N[C@@H]1CCO[C@H](C(N)=O)C1)n1cccn1 | 0.000 |
| CN[C@@]1(NN)C[C@@H](C(C)=O)[C@H](C#N)C[C@@H]1C(N)=O | 0.010 |
| OCC[C@@H](CO)NNc1ncnc2c1NCCC2 | 0.329 |
| C=C[C@@H]1C[C@](Nc2n[nH]c(C)n2)(OC)CO[C@H]1N | 0.668 |
| CN[C@@]1(CNc2ncnnc2O)CCCOCC1 | 1.026 |
| Cc1nc(/C(=N\O)N(C)CO)c(C)c(N(C)C)n1 | 1.236 |
| CCOC[C@@](C)(CNC#N)c1[nH]nnc1CCO | 1.297 |

## C15H19N5O3S (±0.015 eV)

| isomer | enthalpy above the lowest of these (eV) |
| --- | --- |
| COC(=O)[C@@H]1CC[C@@H](CSc2ncnc3nnc(CCO)nc23)C1 | 0.000 |
| COC(=O)[C@@H]1CC[C@H](CSc2ncnc3nnc(CCO)nc23)C1 | 0.005 |

## C11H18O2 (±0.01 eV)

| isomer | enthalpy above the lowest of these (eV) |
| --- | --- |
| C=C[C@@H](CC)C[C@@H](C=C)CC(=O)O | 0.000 |
| C=C[C@H](CC(=O)O)C[C@@H](C=C)CC | 0.068 |

## C7H4BrN7O3 (±0.012 eV)

| isomer | enthalpy above the lowest of these (eV) |
| --- | --- |
| O=C(Oc1nccnn1)n1nnc(/C=N/O)c1Br | 0.000 |
| O=C(Oc1nccnn1)n1nnc(/C=N\O)c1Br | 0.086 |